A relaxed molecule, calculated positions (Å). Atoms in no particular order

C1: at (-2.198, -0.223, 0.378)
O2: at (0.678, 1.256, 0.937)
C3: at (1.923, 0.453, -1.197)
S4: at (-1.013, -1.198, -0.658)
S5: at (1.471, 0.148, 0.479)
C6: at (0.427, -1.299, 0.405)
H7: at (1.031, 0.670, -1.776)
H8: at (2.586, 1.313, -1.165)
N9: at (-2.235, 1.195, 0.223)
O10: at (2.647, -0.226, 1.210)
H11: at (-1.334, 1.604, 0.437)
H12: at (1.054, -2.120, 0.060)
H13: at (-2.498, 1.459, -0.715)
H14: at (0.151, -1.484, 1.444)
H15: at (2.449, -0.415, -1.588)
H16: at (-1.976, -0.483, 1.411)
H17: at (-3.165, -0.648, 0.117)

Bonds of each atom but hydrogen, with their lengths:
C1: S4 1.852, N9 1.427, H16 1.088, H17 1.088
O2: S5 1.437
C3: S5 1.762, H7 1.085, H8 1.086, H15 1.088
S4: C1 1.852, C6 1.793
S5: O2 1.437, C3 1.762, C6 1.786, O10 1.434
C6: S4 1.793, S5 1.786, H12 1.089, H14 1.091
N9: C1 1.427, H11 1.012, H13 1.009
O10: S5 1.434

Double bonds: O2=S5, S5=O10

SMILES: CS(=O)(=O)CSCN

Atoms in the order of the SMILES: C3, S5, O10, O2, C6, S4, C1, N9